Computed conformers of O/N=C\c1ccccc1NO (isolated molecules, atoms numbered as in the SMILES, hydrogens last, from a machine-learned potential, ±0.1 kcal/mol)

| conformer | shape | energy above the lowest (kcal/mol) |
| --- | --- | --- |
| 1 | H12-O1-N2-C3 -177°; N2-C3-C4-C5 132°; C8-C9-N10-O11 -17°; C9-N10-O11-H19 120°; hydrogen bond N10-H···O1 1.92 Å | 0.00 |
| 2 | H12-O1-N2-C3 177°; N2-C3-C4-C5 38°; C8-C9-N10-O11 -13°; C9-N10-O11-H19 121° | 1.64 |
| 3 | H12-O1-N2-C3 -177°; N2-C3-C4-C5 133°; C8-C9-N10-O11 -21°; C9-N10-O11-H19 -59°; hydrogen bond N10-H···O1 1.93 Å | 2.42 |
| 4 | H12-O1-N2-C3 -177°; N2-C3-C4-C5 -44°; C8-C9-N10-O11 -32°; C9-N10-O11-H19 123° | 3.11 |